Conformers (computed, isolated molecules, atoms numbered as in the SMILES, hydrogens last, ±0.4 kJ/mol):

C=C(C)CCCCc1ccccc1

conformer: shape | ΔE (kJ/mol)
1: C1-C2-C4-C5 -125°; C2-C4-C5-C6 60°; C4-C5-C6-C7 -175°; C5-C6-C7-C8 63°; C6-C7-C8-C9 -108° | 0.0
2: C1-C2-C4-C5 -121°; C2-C4-C5-C6 55°; C4-C5-C6-C7 62°; C5-C6-C7-C8 179°; C6-C7-C8-C9 -95° | 1.9
3: C1-C2-C4-C5 -120°; C2-C4-C5-C6 56°; C4-C5-C6-C7 62°; C5-C6-C7-C8 59°; C6-C7-C8-C9 -109° | 2.0
4: C1-C2-C4-C5 -118°; C2-C4-C5-C6 60°; C4-C5-C6-C7 179°; C5-C6-C7-C8 -63°; C6-C7-C8-C9 -71° | 2.5
5: C1-C2-C4-C5 -118°; C2-C4-C5-C6 61°; C4-C5-C6-C7 179°; C5-C6-C7-C8 -178°; C6-C7-C8-C9 -89° | 2.9

O=S(=O)(CBr)NCCO

1: O1-S2-C4-Br5 -56°; O1-S2-N6-C7 8°; S2-N6-C7-C8 -87°; N6-C7-C8-O9 -59°; C7-C8-O9-H17 165° | 0.0
2: O1-S2-C4-Br5 174°; O1-S2-N6-C7 -6°; S2-N6-C7-C8 -86°; N6-C7-C8-O9 60°; C7-C8-O9-H17 44° | 1.3
3: O1-S2-C4-Br5 -59°; O1-S2-N6-C7 176°; S2-N6-C7-C8 154°; N6-C7-C8-O9 -63°; C7-C8-O9-H17 48° | 3.1
4: O1-S2-C4-Br5 -57°; O1-S2-N6-C7 10°; S2-N6-C7-C8 -92°; N6-C7-C8-O9 53°; C7-C8-O9-H17 34°; hydrogen bond O9-H···O1 2.14 Å | 3.8
5: O1-S2-C4-Br5 173°; O1-S2-N6-C7 144°; S2-N6-C7-C8 -93°; N6-C7-C8-O9 -55°; C7-C8-O9-H17 -80° | 4.2

CCNC(=S)Nc1ccc(OC)cc1

1: C1-C2-N3-C4 84°; C2-N3-C4-S5 4°; N3-C4-N6-C7 -1°; C4-N6-C7-C8 -63°; C9-C10-O11-C12 -179° | 0.0
2: C1-C2-N3-C4 -83°; C2-N3-C4-S5 -4°; N3-C4-N6-C7 0°; C4-N6-C7-C8 -119°; C9-C10-O11-C12 -179° | 0.2
3: C1-C2-N3-C4 -86°; C2-N3-C4-S5 -5°; N3-C4-N6-C7 1°; C4-N6-C7-C8 114°; C9-C10-O11-C12 -180° | 0.6
4: C1-C2-N3-C4 176°; C2-N3-C4-S5 -3°; N3-C4-N6-C7 -2°; C4-N6-C7-C8 -118°; C9-C10-O11-C12 0° | 1.3